A distorted molecule: computed positions (Å) and forces (kcal/mol/Å, ±0.2); atoms in the order of the SMILES, hydrogens last

# N[C@H](NCO)C(=O)O

Energy above the relaxed shape: 28.4 kcal/mol

N1: at (0.878, -0.193, 1.278); force (2.0, -91.0, 26.8)
C2: at (0.570, 0.200, -0.018); force (-19.2, 24.8, -79.8)
N3: at (-0.793, -0.176, -0.531); force (51.5, 100.6, 23.0)
C4: at (-1.858, 0.355, 0.301); force (-35.2, -13.5, -47.1)
O5: at (-1.984, -0.260, 1.559); force (40.0, 17.9, 2.6)
C6: at (1.644, -0.101, -1.172); force (-191.6, 26.2, 54.9)
O7: at (2.706, -0.314, -0.903); force (213.6, -38.3, 48.1)
O8: at (1.173, -0.058, -2.352); force (3.9, 0.7, -82.0)
H9: at (1.039, -1.241, 1.210); force (-7.9, 32.2, 13.2)
H10: at (1.771, 0.114, 1.603); force (13.0, 16.6, -0.7)
H11: at (0.558, 1.262, -0.007); force (-2.1, 29.3, -2.6)
H12: at (-0.811, -1.109, -0.516); force (-12.9, -107.8, -0.8)
H13: at (-2.768, 0.030, -0.288); force (12.9, 20.5, 21.4)
H14: at (-1.732, 1.471, 0.239); force (-6.9, -21.4, 15.9)
H15: at (-1.047, -0.215, 1.896); force (-26.9, -2.8, 1.4)
H16: at (0.232, -0.032, -2.333); force (-34.1, 6.1, 5.7)